Interaction energies, calculated (isolated molecules, molecules kept rigid in the shapes that they have in contact, zero with the same shapes far apart, ±0.4 kJ/mol)

cyanide ([C-]#N) and indole (c1ccc2[nH]ccc2c1), N···H

| distance (Å) | interaction energy (kJ/mol) |
| --- | --- |
| 1.30 | -62.3 |
| 1.50 | -100.0 |
| 1.70 | -108.2 |
| 1.90 | -103.7 |
| 2.10 | -94.2 |
| 2.40 | -78.5 |
| 2.70 | -64.6 |
| 3.20 | -47.1 |
| 3.70 | -35.4 |
| 4.70 | -21.8 |
| 5.70 | -14.4 |
| 7.70 | -8.1 |

ammonia (N) and bromomethane (CBr), N···Br

| distance (Å) | interaction energy (kJ/mol) |
| --- | --- |
| 3.25 | -7.5 |
| 3.45 | -12.7 |
| 3.65 | -14.0 |
| 3.85 | -13.3 |
| 4.05 | -11.8 |
| 4.35 | -9.2 |
| 4.65 | -7.0 |
| 5.15 | -4.4 |
| 5.65 | -2.8 |
| 6.65 | -1.3 |
| 7.65 | -0.7 |
| 9.65 | -0.3 |

CCC1C=C1 and 2-pyridone (O=c1cccc[nH]1), C···H

| distance (Å) | interaction energy (kJ/mol) |
| --- | --- |
| 2.02 | -15.9 |
| 2.22 | -23.8 |
| 2.42 | -25.7 |
| 2.62 | -24.7 |
| 2.82 | -22.2 |
| 3.12 | -18.0 |
| 3.42 | -14.0 |
| 3.92 | -9.0 |
| 4.42 | -5.7 |
| 5.42 | -2.3 |
| 6.42 | -1.0 |
| 8.42 | -0.3 |

trimethylamine (CN(C)C) and benzene (c1ccccc1), N···C

| distance (Å) | interaction energy (kJ/mol) |
| --- | --- |
| 3.05 | -4.6 |
| 3.25 | -10.9 |
| 3.45 | -12.3 |
| 3.65 | -11.6 |
| 3.85 | -10.0 |
| 4.15 | -7.6 |
| 4.45 | -5.6 |
| 4.95 | -3.3 |
| 5.45 | -2.0 |
| 6.45 | -0.8 |
| 7.45 | -0.4 |
| 9.45 | -0.1 |

methanethiol (CS) and bromomethane (CBr), S···Br

| distance (Å) | interaction energy (kJ/mol) |
| --- | --- |
| 3.63 | -7.8 |
| 3.83 | -12.7 |
| 4.03 | -13.9 |
| 4.23 | -13.2 |
| 4.43 | -11.7 |
| 4.73 | -9.1 |
| 5.03 | -6.8 |
| 5.53 | -4.1 |
| 6.03 | -2.4 |
| 7.03 | -1.0 |
| 8.03 | -0.5 |
| 10.03 | -0.1 |

ethane (CC) and 2-hydroxypyridine (Oc1ccccn1), C···C

| distance (Å) | interaction energy (kJ/mol) |
| --- | --- |
| 3.16 | -3.4 |
| 3.36 | -9.1 |
| 3.56 | -10.4 |
| 3.76 | -9.7 |
| 3.96 | -8.4 |
| 4.26 | -6.2 |
| 4.56 | -4.4 |
| 5.06 | -2.5 |
| 5.56 | -1.4 |
| 6.56 | -0.6 |
| 7.56 | -0.3 |
| 9.56 | -0.1 |